Reaction thermochemistry (computed, gas phase, 298.15 K, ±0.5 to 1.1 kcal/mol)

reaction: type; heat of reaction (kcal/mol)
- NCc1cn[nH]c1C=NC1CCc2nonc2C1 + [H][H] (hydrogen) → NCc1cn[nH]c1CNC1CCc2nonc2C1: hydrogenation of the C=N bond; -16.2
- NCc1cn[nH]c1C=NC1CCc2nonc2C1 + C (methane) → CN (methylamine) + Cc1cn[nH]c1C=NC1CCc2nonc2C1: exchange of groups with methane; 5.0
- NCc1cn[nH]c1C=NC1CCc2nonc2C1 + ClCl (chlorine) → NCc1c(Cl)n[nH]c1C=NC1CCc2nonc2C1 + Cl (hydrogen chloride): chlorination of the aromatic ring; -28.1
- NCc1cn[nH]c1C=NC1CCc2nonc2C1 + O[N+](=O)[O-] (nitric acid) → NCc1c([N+](=O)[O-])n[nH]c1C=NC1CCc2nonc2C1 + O (water): nitration of the aromatic ring with nitric acid; -25.9
- C#CC1CN1CCO + C (methane) → C#CC1CN1CC + CO (methanol): exchange of groups with methane; 6.8
- C#CC1CN1CCO + [H][H] (hydrogen) → C=CC1CN1CCO: hydrogenation of the C#C bond to C=C; -42.8
- C#CC1CN1CCO → C#CC1CN1C=C + O (water): loss of water; 8.4
- C#CC1CN1CCO + C (methane) → C#CC1CN1C + CCO (ethanol): exchange of groups with methane; 6.3
- CC(=O)Nc1c(S(=O)(=O)Nc2nnno2)n[nH]c1Cl + ClCl (chlorine) → O=C(CCl)Nc1c(S(=O)(=O)Nc2nnno2)n[nH]c1Cl + Cl (hydrogen chloride): chlorination of a saturated carbon; -25.6
- CC(=O)Nc1c(S(=O)(=O)Nc2nnno2)n[nH]c1Cl + O (water) → CC(=O)O (acetic acid) + Nc1c(S(=O)(=O)Nc2nnno2)n[nH]c1Cl: hydrolysis of the C(=O)-N bond; 1.3
- CC(=O)Nc1c(S(=O)(=O)Nc2nnno2)n[nH]c1Cl + C (methane) → CC (ethane) + O=CNc1c(S(=O)(=O)Nc2nnno2)n[nH]c1Cl: exchange of groups with methane; 11.6
- C1CC(C2CCC2)C1 (cyclobutylcyclobutane) + [H][H] (hydrogen) → CCCCC1CCC1: opening of the four-membered ring with hydrogen; -34.0
- C1CC(C2CCC2)C1 (cyclobutylcyclobutane) + ClCl (chlorine) → ClC1(C2CCC2)CCC1 + Cl (hydrogen chloride): chlorination of a saturated carbon; -34.4
- C1CC(C2CCC2)C1 (cyclobutylcyclobutane) + [H][H] (hydrogen) → CCC(C)C1CCC1: opening of the four-membered ring with hydrogen; -35.6
- C1CC(C2CCC2)C1 (cyclobutylcyclobutane) + ClCl (chlorine) → ClC1CC(C2CCC2)C1 + Cl (hydrogen chloride): chlorination of a saturated carbon; -32.6
- C=CC1(P(C)C)CC1CC(=O)c1nnon1 + O (water) → CP(C)C1(CCO)CC1CC(=O)c1nnon1: addition of water to the C=C bond; -6.8
- C=CC1(P(C)C)CC1CC(=O)c1nnon1 + Cl (hydrogen chloride) → CP(C)C1(CCCl)CC1CC(=O)c1nnon1: addition of hydrogen chloride to the C=C bond; -9.4
- C=CC1(P(C)C)CC1CC(=O)c1nnon1 + ClCl (chlorine) → C=CC1(P(C)C)CC1(Cl)CC(=O)c1nnon1 + Cl (hydrogen chloride): chlorination of a saturated carbon; -27.8
- C=CC1(P(C)C)CC1CC(=O)c1nnon1 + [H][H] (hydrogen) → CCC1(P(C)C)CC1CC(=O)c1nnon1: hydrogenation of the C=C bond; -25.3
- CC(=O)OCOC(=O)NCS(C)(=O)=O + O (water) → CC(=O)OCOC(=O)O + CS(=O)(=O)CN: hydrolysis of the C(=O)-N bond; 9.4
- CC(=O)OCOC(=O)NCS(C)(=O)=O + C (methane) → CC (ethane) + CS(=O)(=O)CNC(=O)OCOC=O: exchange of groups with methane; 12.8
- CC(=O)OCOC(=O)NCS(C)(=O)=O + ClCl (chlorine) → CC(=O)OC(Cl)OC(=O)NCS(C)(=O)=O + Cl (hydrogen chloride): chlorination of a saturated carbon; -25.9
- CC(=O)OCOC(=O)NCS(C)(=O)=O + O (water) → CC(=O)O (acetic acid) + CS(=O)(=O)CNC(=O)OCO: hydrolysis of the C(=O)-O bond; -0.4
- Nc1cccc(NCBr)c1 + ClCl (chlorine) → Nc1ccc(Cl)c(NCBr)c1 + Cl (hydrogen chloride): chlorination of the aromatic ring; -29.9
- Nc1cccc(NCBr)c1 + O[N+](=O)[O-] (nitric acid) → Nc1cc(NCBr)ccc1[N+](=O)[O-] + O (water): nitration of the aromatic ring with nitric acid; -33.6
- Nc1cccc(NCBr)c1 + ClCl (chlorine) → Nc1cc(NCBr)ccc1Cl + Cl (hydrogen chloride): chlorination of the aromatic ring; -30.2
- Nc1cccc(NCBr)c1 + N (ammonia) → NCNc1cccc(N)c1 + Br (hydrogen bromide): exchange of bromine for amino; 5.6
- C[Si](C)(C)OC=CF + [H][H] (hydrogen) → C[Si](C)(C)OCCF: hydrogenation of the C=C bond; -28.8
- C[Si](C)(C)OC=CF + Br (hydrogen bromide) → C[Si](C)(C)OC(Br)CF: addition of hydrogen bromide to the C=C bond; -19.4
- C[Si](C)(C)OC=CF + Br (hydrogen bromide) → C[Si](C)(C)OCC(F)Br: addition of hydrogen bromide to the C=C bond; -16.1
- C[Si](C)(C)OC=CF + ClCl (chlorine) → C[Si](C)(CCl)OC=CF + Cl (hydrogen chloride): chlorination of a saturated carbon; -25.3